Computed positions (pm) and forces (nN, ±0.014), distorted molecules. Atoms in the order of the SMILES, hydrogens last

**Br/C=C/C=C/C=C/c1cccs1**

Energy above the relaxed shape: 592 zJ

atom x y z Fx Fy Fz
Br1 201.2 140.5 -643.0 -0.181 0.135 0.884
C2 168.5 167.1 -459.2 -2.410 -5.139 6.355
C3 109.8 56.0 -368.7 5.308 12.987 -2.926
C4 89.3 87.9 -227.4 1.421 0.948 -5.334
C5 39.9 -2.2 -148.0 -4.434 -6.309 2.614
C6 3.2 23.2 -10.0 -1.104 -5.695 0.548
C7 -50.9 -88.9 63.2 6.758 22.133 5.875
C8 -76.5 -69.4 200.2 -1.762 0.940 5.799
C9 -135.1 -159.1 293.8 1.745 -1.177 -8.217
C10 -151.8 -116.4 418.6 3.564 8.147 -0.222
C11 -106.7 11.6 448.1 0.477 -4.182 -9.951
S12 -48.5 86.6 295.2 -0.673 -3.413 0.359
H13 207.3 262.5 -412.4 -1.041 -1.912 -1.349
H14 92.5 -31.3 -417.4 -1.267 -4.182 -1.333
H15 106.0 185.4 -186.7 0.613 0.884 -0.411
H16 5.7 -108.8 -193.0 1.653 3.979 1.874
H17 24.2 121.2 36.1 -0.227 -1.155 -0.286
H18 -74.6 -167.0 26.4 -4.289 -15.867 -8.025
H19 -164.0 -259.3 259.7 0.193 0.660 0.349
H20 -188.7 -175.4 484.4 -3.910 -5.701 7.235
H21 -113.9 67.3 528.5 -0.436 3.923 6.161

Bond to hydrogen, length, relaxed length, force on H away from its neighbour:
C2–H13 113.1 108.0 -2.528
C3–H14 101.5 108.3 4.455
C4–H15 107.0 108.4 0.745
C5–H16 120.7 108.5 -4.683
C6–H17 110.3 108.6 -1.189
C7–H18 89.5 108.5 18.275
C9–H19 109.7 108.0 -0.762
C10–H20 95.8 107.9 9.989
C11–H21 98.1 107.7 7.311

**CS/C=C\C(=O)OC[N+](=O)[O-]**

Energy above the relaxed shape: 58 zJ

atom x y z Fx Fy Fz
C1 -300.4 -181.6 -194.0 0.007 0.040 0.018
S2 -134.5 -145.6 -132.3 0.010 0.007 0.008
C3 -176.4 -27.4 -13.8 0.009 0.003 0.010
C4 -91.5 38.3 67.7 0.014 -0.013 -0.010
C5 51.6 14.6 62.2 0.048 -0.060 -0.105
O6 108.6 -62.2 -11.1 -0.041 0.037 0.073
O7 118.5 91.3 154.7 0.056 -0.056 0.083
C8 256.1 80.3 149.7 -0.394 0.345 -0.386
N9 313.8 166.3 39.2 -3.393 3.314 -4.151
O10 230.4 231.2 -42.3 5.169 -3.942 4.955
O11 435.8 167.8 35.4 -1.485 0.309 -0.391
H12 -288.2 -255.9 -272.3 -0.006 -0.015 -0.017
H13 -346.0 -92.6 -236.5 0.001 -0.025 0.004
H14 -362.9 -222.9 -115.3 -0.011 0.000 -0.008
H15 -282.2 -5.6 -6.4 0.010 -0.004 0.001
H16 -128.6 111.0 138.0 -0.013 0.021 0.014
H17 297.6 119.3 241.8 0.011 0.041 -0.038
H18 290.5 -20.4 128.0 0.009 -0.002 -0.057

Bond to hydrogen, length, relaxed length, force on H away from its neighbour:
C1–H12 108.6 108.6 0.022
C1–H13 108.7 108.7 -0.022
C1–H14 108.7 108.7 0.001
C3–H15 108.3 108.3 -0.011
C4–H16 107.7 107.7 0.028
C8–H17 108.3 108.3 -0.013
C8–H18 108.6 108.6 0.016